# Geometry and vibrations, calculated (isolated molecules, Å, at the energy minimum)

## CN([C@@H]1CC[C@@H]2CCCC[C@@H]2C1)[C@H]1Cc2csnc2C1, C17H26N2S

Vibrational wavenumbers, cm⁻¹: 26, 37, 56, 70, 144, 156, 171, 194, 213, 220, 226, 239, 262, 308, 317, 338, 357, 374, 385, 426, 455, 468, 472, 482, 515, 528, 579, 596, 634, 645, 652, 701, 772, 791, 804, 809, 820, 831, 836, 858, 860, 880, 895, 902, 910, 922, 958, 990, 994, 1010, 1018, 1024, 1057, 1061, 1078, 1088, 1097, 1110, 1120, 1124, 1140, 1143, 1154, 1160, 1177, 1186, 1198, 1206, 1237, 1257, 1259, 1264, 1280, 1288, 1290, 1299, 1306, 1329, 1334, 1346, 1355, 1367, 1373, 1378, 1382, 1385, 1392, 1405, 1411, 1413, 1415, 1427, 1460, 1473, 1481, 1484, 1488, 1491, 1493, 1495, 1498, 1503, 1507, 1511, 1524, 1600, 2961, 2992, 3000, 3003, 3016, 3017, 3020, 3021, 3025, 3027, 3035, 3051, 3052, 3061, 3064, 3065, 3067, 3070, 3072, 3074, 3081, 3089, 3110, 3115, 3124, 3240
Zero-point energy: 257.1 kcal/mol
Entropy at 298.15 K (vibrations below 60 cm^-1 counted as 60): 558.4 J/(mol K)
Rotational constants (GHz): 0.575, 0.155, 0.141

46
CN([C@@H]1CC[C@@H]2CCCC[C@@H]2C1)[C@H]1Cc2csnc2C1
C 2.844 0.190 -1.354
N 1.978 -0.538 -0.448
C 1.369 0.327 0.563
C 1.027 -0.443 1.834
C 0.551 0.511 2.927
C -0.637 1.369 2.492
C -1.935 0.565 2.389
C -3.103 1.448 1.963
C -2.805 2.138 0.636
C -1.514 2.946 0.726
C -0.320 2.104 1.180
C 0.151 1.131 0.097
C 1.091 -1.488 -1.096
C 0.347 -1.046 -2.400
C 0.104 -2.359 -3.079
C -0.679 -2.881 -4.067
S -0.296 -4.542 -4.226
N 0.856 -4.575 -3.039
C 0.947 -3.364 -2.540
C 1.816 -2.809 -1.457
H 3.646 0.657 -0.784
H 3.300 -0.496 -2.067
H 2.335 0.976 -1.929
H 2.152 1.045 0.832
H 1.912 -0.989 2.163
H 0.254 -1.187 1.627
H 0.290 -0.050 3.828
H 1.381 1.171 3.197
H -0.801 2.133 3.260
H -2.142 0.099 3.355
H -1.823 -0.250 1.669
H -4.018 0.858 1.889
H -3.276 2.209 2.730
H -2.723 1.385 -0.152
H -3.631 2.793 0.355
H -1.289 3.414 -0.236
H -1.662 3.758 1.444
H 0.515 2.785 1.381
H -0.654 0.438 -0.160
H 0.391 1.691 -0.811
H 0.316 -1.749 -0.374
H -0.561 -0.485 -2.187
H 0.988 -0.413 -3.017
H -1.428 -2.409 -4.681
H 1.919 -3.463 -0.594
H 2.818 -2.604 -1.840

## CN([C@@H]1CC[C@H]2CCCC[C@@H]2C1)[C@H]1Cc2csnc2C1, C17H26N2S

Vibrational wavenumbers, cm⁻¹: 26, 38, 53, 88, 107, 137, 161, 197, 204, 234, 241, 250, 268, 301, 314, 334, 341, 358, 393, 419, 438, 458, 475, 490, 501, 525, 542, 570, 603, 653, 679, 708, 768, 793, 808, 813, 826, 838, 852, 857, 864, 874, 887, 910, 926, 940, 945, 991, 1009, 1022, 1038, 1059, 1066, 1069, 1078, 1083, 1102, 1117, 1121, 1135, 1146, 1153, 1156, 1171, 1179, 1195, 1213, 1218, 1230, 1252, 1261, 1272, 1279, 1284, 1286, 1294, 1310, 1324, 1337, 1344, 1357, 1366, 1372, 1380, 1380, 1384, 1390, 1390, 1400, 1406, 1420, 1423, 1460, 1474, 1482, 1484, 1488, 1490, 1492, 1495, 1497, 1502, 1506, 1508, 1521, 1604, 2915, 2958, 2966, 2977, 3006, 3008, 3011, 3017, 3020, 3022, 3024, 3037, 3039, 3048, 3059, 3061, 3064, 3072, 3073, 3077, 3079, 3095, 3110, 3116, 3142, 3240
Zero-point energy: 256.9 kcal/mol
Entropy at 298.15 K (vibrations below 60 cm^-1 counted as 60): 561.0 J/(mol K)
Rotational constants (GHz): 0.879, 0.116, 0.111

46
CN([C@@H]1CC[C@H]2CCCC[C@@H]2C1)[C@H]1Cc2csnc2C1
C -0.900 -2.608 -0.127
N -1.288 -1.241 0.193
C -0.203 -0.271 -0.021
C 0.417 -0.275 -1.422
C 1.460 0.832 -1.546
C 2.546 0.705 -0.485
C 3.596 1.804 -0.607
C 4.674 1.672 0.463
C 4.057 1.669 1.858
C 3.005 0.573 1.986
C 1.927 0.695 0.915
C 0.886 -0.414 1.036
C -2.512 -0.890 -0.512
C -3.680 -1.851 -0.160
C -4.881 -0.985 -0.376
C -6.228 -1.103 -0.557
S -6.880 0.473 -0.718
N -5.445 1.279 -0.558
C -4.504 0.380 -0.386
C -3.028 0.530 -0.183
H -0.836 -2.793 -1.209
H -1.625 -3.303 0.291
H 0.066 -2.835 0.317
H -0.649 0.715 0.134
H -0.357 -0.150 -2.182
H 0.896 -1.240 -1.606
H 1.909 0.818 -2.542
H 0.971 1.806 -1.435
H 3.048 -0.262 -0.625
H 4.042 1.779 -1.604
H 3.101 2.776 -0.506
H 5.218 0.735 0.310
H 5.402 2.480 0.371
H 4.831 1.540 2.616
H 3.589 2.640 2.045
H 3.489 -0.405 1.887
H 2.545 0.598 2.977
H 1.419 1.660 1.054
H 0.425 -0.401 2.026
H 1.398 -1.375 0.930
H -2.375 -0.948 -1.605
H -3.595 -2.143 0.890
H -3.675 -2.754 -0.768
H -6.848 -1.983 -0.611
H -2.812 0.766 0.862
H -2.594 1.306 -0.810

## CN([C@@H]1Cc2csnc2C1)[C@@H]1CC[C@@H]2CCCC[C@@H]2C1, C17H26N2S

Vibrational wavenumbers, cm⁻¹: 17, 32, 45, 80, 130, 154, 165, 197, 205, 215, 225, 264, 295, 322, 335, 345, 375, 382, 392, 416, 457, 466, 477, 480, 510, 539, 579, 609, 626, 636, 696, 759, 766, 781, 794, 810, 815, 829, 838, 852, 858, 875, 895, 900, 912, 943, 962, 970, 991, 1005, 1009, 1019, 1051, 1062, 1076, 1092, 1101, 1108, 1112, 1120, 1140, 1148, 1152, 1162, 1178, 1181, 1189, 1211, 1235, 1247, 1259, 1263, 1282, 1290, 1296, 1300, 1305, 1330, 1333, 1344, 1353, 1370, 1378, 1380, 1386, 1387, 1393, 1398, 1405, 1414, 1417, 1421, 1462, 1472, 1476, 1484, 1489, 1490, 1493, 1495, 1499, 1506, 1508, 1512, 1523, 1598, 2884, 2952, 2992, 2999, 3015, 3016, 3020, 3025, 3029, 3031, 3041, 3047, 3055, 3061, 3062, 3067, 3073, 3080, 3083, 3088, 3094, 3110, 3119, 3138, 3150, 3239
Zero-point energy: 257.3 kcal/mol
Entropy at 298.15 K (vibrations below 60 cm^-1 counted as 60): 554.8 J/(mol K)
Rotational constants (GHz): 1.006, 0.124, 0.121

46
CN([C@@H]1Cc2csnc2C1)[C@@H]1CC[C@@H]2CCCC[C@@H]2C1
C 1.080 0.509 -2.159
N 0.024 -0.177 -1.425
C -0.284 -1.486 -2.005
C 0.924 -2.485 -2.049
C 1.375 -2.427 -3.477
C 2.443 -2.804 -4.239
S 2.140 -2.322 -5.853
N 0.661 -1.642 -5.563
C 0.407 -1.777 -4.282
C -0.774 -1.345 -3.470
C 0.327 -0.201 0.016
C -0.597 -1.131 0.800
C -0.325 -1.067 2.301
C -0.417 0.343 2.874
C -1.851 0.872 2.921
C -1.901 2.288 3.487
C -1.012 3.229 2.681
C 0.421 2.707 2.625
C 0.505 1.278 2.086
C 0.215 1.215 0.586
H 0.858 0.517 -3.223
H 2.068 0.044 -2.022
H 1.148 1.544 -1.838
H -1.087 -1.908 -1.412
H 0.591 -3.491 -1.787
H 1.701 -2.205 -1.337
H 3.351 -3.312 -3.960
H -1.612 -2.019 -3.649
H -1.112 -0.334 -3.686
H 1.365 -0.550 0.179
H -0.465 -2.165 0.480
H -1.634 -0.857 0.584
H 0.680 -1.457 2.489
H -1.021 -1.729 2.822
H -0.055 0.314 3.909
H -2.289 0.873 1.919
H -2.462 0.199 3.527
H -1.556 2.271 4.526
H -2.929 2.654 3.500
H -1.414 3.329 1.670
H -1.023 4.228 3.120
H 1.044 3.368 2.019
H 0.835 2.722 3.638
H 1.533 0.923 2.231
H -0.790 1.579 0.362
H 0.912 1.887 0.085